Conformers (calculated, gas phase, atoms numbered as in the SMILES, hydrogens last, machine-learned potential, ±0.4 kJ/mol)

**C=C[C@@H](S/C=C\N(C)C)c1ccccc1**

conformer,shape,relative energy (kJ/mol)
1,C1-C2-C3-S4 116°; C2-C3-S4-C5 59°; C3-S4-C5-C6 99°; C5-C6-N7-C8 -157°; C2-C3-C10-C11 -39°,0.00
2,C1-C2-C3-S4 108°; C2-C3-S4-C5 -64°; C3-S4-C5-C6 -49°; C5-C6-N7-C8 -47°; C2-C3-C10-C11 -59°,0.39
3,C1-C2-C3-S4 -129°; C2-C3-S4-C5 -178°; C3-S4-C5-C6 46°; C5-C6-N7-C8 53°; C2-C3-C10-C11 112°,1.97
4,C1-C2-C3-S4 110°; C2-C3-S4-C5 174°; C3-S4-C5-C6 73°; C5-C6-N7-C8 25°; C2-C3-C10-C11 122°,4.77
5,C1-C2-C3-S4 109°; C2-C3-S4-C5 173°; C3-S4-C5-C6 99°; C5-C6-N7-C8 -157°; C2-C3-C10-C11 -61°,5.60

**CC(=O)[C@@H]1CCC[C@@H](N)C1**

conformer,shape,relative energy (kJ/mol)
1,C1-C2-C4-C5 -48°; C7-C8-N9-H22 -178°; C2 on C4 axial; N9 on C8 equatorial,0.00
2,C1-C2-C4-C5 174°; C7-C8-N9-H22 -56°; C2 on C4 axial; N9 on C8 equatorial,0.69
3,C1-C2-C4-C5 -163°; C7-C8-N9-H22 -58°; C2 on C4 axial; N9 on C8 equatorial,3.70
4,C1-C2-C4-C5 -80°; C7-C8-N9-H22 -63°; C2 on C4 axial; N9 on C8 equatorial,5.17

**CC(=O)[C@@H]1CCC[C@H](N)C1**

conformer,shape,relative energy (kJ/mol)
1,C1-C2-C4-C5 -178°; C7-C8-N9-H22 177°; C2 on C4 equatorial; N9 on C8 equatorial,0.00
2,C1-C2-C4-C5 -154°; C7-C8-N9-H22 -61°; C2 on C4 equatorial; N9 on C8 equatorial,0.14
3,C1-C2-C4-C5 -64°; C7-C8-N9-H22 180°; C2 on C4 equatorial; N9 on C8 equatorial,0.61
4,C1-C2-C4-C5 -71°; C7-C8-N9-H22 -63°; C2 on C4 equatorial; N9 on C8 equatorial,0.69
5,C1-C2-C4-C5 43°; C7-C8-N9-H22 -64°; C2 on C4 equatorial; N9 on C8 equatorial,3.15

**CC(C)c1cccc2cc(C(=O)O)[nH]c12**

conformer,shape,relative energy (kJ/mol)
1,C1-C2-C4-C5 -20°; C9-C10-C11-O12 179°; C10-C11-O13-H27 180°,0.00
2,C1-C2-C4-C5 117°; C9-C10-C11-O12 180°; C10-C11-O13-H27 -180°,2.10
3,C1-C2-C4-C5 117°; C9-C10-C11-O12 0°; C10-C11-O13-H27 180°,7.73
4,C1-C2-C4-C5 -62°; C9-C10-C11-O12 0°; C10-C11-O13-H27 180°,8.27

**COC[C@@H]1N[C@@H]1C#N**

conformer,shape,relative energy (kJ/mol)
1,C1-O2-C3-C4 153°; O2-C3-C4-N5 15°; hydrogen bond N5-H···O2 2.13 Å,0.00
2,C1-O2-C3-C4 -180°; O2-C3-C4-N5 -78°,2.36
3,C1-O2-C3-C4 -179°; O2-C3-C4-N5 161°,2.43
4,C1-O2-C3-C4 -73°; O2-C3-C4-N5 172°,3.51
5,C1-O2-C3-C4 68°; O2-C3-C4-N5 -91°,4.47

**C#CCC(=O)OC(=O)Cc1ccc(C#N)cc1**

conformer,shape,relative energy (kJ/mol)
1,C2-C3-C4-O5 -139°; C3-C4-O6-C7 46°; C4-O6-C7-O8 13°; O6-C7-C9-C10 78°; C7-C9-C10-C11 92°,0.00
2,C2-C3-C4-O5 112°; C3-C4-O6-C7 168°; C4-O6-C7-O8 140°; O6-C7-C9-C10 -43°; C7-C9-C10-C11 118°,1.22
3,C2-C3-C4-O5 -1°; C3-C4-O6-C7 -161°; C4-O6-C7-O8 -142°; O6-C7-C9-C10 42°; C7-C9-C10-C11 66°,4.49
4,C2-C3-C4-O5 -141°; C3-C4-O6-C7 44°; C4-O6-C7-O8 19°; O6-C7-C9-C10 -178°; C7-C9-C10-C11 -90°,5.16